Calculated geometry and vibrations (isolated molecules, Å, at the energy minimum)

**CN[C@]1(OC)O[C@](N)(C(F)(F)F)[C@H](F)[C@@H]1C(C)(C)CC(C)C, C14H26F4N2O2**

48
CN[C@]1(OC)O[C@](N)(C(F)(F)F)[C@H](F)[C@@H]1C(C)(C)CC(C)C C14H26F4N2O2
F 2.0955 0.3285 3.6406
C -2.6808 0.5789 1.0010
F 2.3896 0.0922 1.0377
C -0.4213 -2.7596 -1.6766
F 0.8242 -1.1401 4.5525
H 0.8982 -0.0878 -3.2175
C 0.4966 0.6997 -1.2891
H 1.9149 1.8454 -2.4135
C 0.6351 -0.5072 -2.2429
H -2.5761 -0.1473 1.8042
H -0.9245 3.5979 2.3162
O -1.6725 1.5715 1.0696
N -0.2783 -2.0150 2.1681
H 1.5009 -1.1038 -1.9369
H 0.0163 -2.1772 -4.3541
H 1.7902 2.3633 -0.7363
H -1.2876 -3.4017 -1.8398
C -0.6298 1.6148 -1.7795
C 1.8040 1.4928 -1.3868
H 0.0193 2.6051 3.4407
H -1.7091 -2.3530 -4.0311
H 1.3893 2.0411 1.4244
C -0.8494 -1.6967 -3.8937
H -3.6226 1.1085 1.1049
C 0.1577 0.1775 0.1242
C 1.4826 -0.8285 3.4305
H -1.6090 1.1394 -1.7328
H -0.4382 1.8892 -2.8183
F 2.4168 -1.7723 3.2432
H 1.4620 -1.5730 0.4248
H -0.8970 -2.0460 2.9690
H -2.6733 0.0612 0.0395
O -0.3340 0.2899 2.4184
H 0.4593 -3.2894 -2.0458
C 0.0490 3.1538 2.4968
C -0.5854 -1.4332 -2.4144
H 2.6721 0.8838 -1.1461
H -0.6560 -0.5412 0.0027
N 0.4173 2.3095 1.3616
C 0.5117 -0.8038 2.2370
C -0.3674 1.1389 1.2109
H -0.3134 -2.6265 -0.6003
C 1.2059 -0.6187 0.8790
H 0.3155 -2.8354 2.2052
H -0.6721 2.5220 -1.1808
H 0.7833 3.9513 2.5743
H -1.0397 -0.7669 -4.4298
H -1.4697 -0.9319 -2.0108

Vibrational wavenumbers, cm⁻¹: 28, 47, 52, 64, 76, 79, 103, 114, 124, 146, 154, 168, 188, 213, 216, 243, 246, 248, 260, 266, 275, 281, 289, 292, 302, 320, 324, 336, 349, 376, 395, 408, 419, 435, 443, 477, 492, 540, 547, 578, 608, 624, 663, 708, 751, 779, 805, 819, 831, 850, 880, 898, 913, 933, 944, 961, 964, 976, 1008, 1025, 1036, 1046, 1058, 1074, 1101, 1112, 1129, 1146, 1157, 1164, 1175, 1182, 1198, 1205, 1210, 1218, 1228, 1242, 1250, 1265, 1290, 1298, 1328, 1333, 1347, 1354, 1365, 1372, 1386, 1391, 1401, 1405, 1407, 1424, 1427, 1459, 1473, 1486, 1492, 1496, 1499, 1501, 1505, 1510, 1513, 1515, 1518, 1520, 1523, 1527, 1546, 1648, 3009, 3023, 3024, 3029, 3029, 3032, 3037, 3043, 3053, 3075, 3095, 3101, 3107, 3108, 3111, 3112, 3116, 3117, 3121, 3135, 3150, 3154, 3155, 3496, 3564, 3586
Zero-point energy: 255.7 kcal/mol
Entropy at 298.15 K (vibrations below 60 cm^-1 counted as 60): 676.6 J/(mol K)
Rotational constants (GHz): 0.405, 0.223, 0.195

**CN(C)/C(=C/CC#N)C1CC1, C9H14N2**

25
CN(C)/C(=C/CC#N)C1CC1 C9H14N2
C -2.3494 0.8098 -0.4545
C -1.3243 1.5649 1.5867
H -1.8138 0.8711 2.2839
C -0.2083 -0.0864 0.2127
H 1.8201 -1.2850 -2.3532
H 2.1839 0.0344 -1.1500
H 0.2161 -0.1920 2.2800
H -0.0826 0.0927 -3.2630
H 0.2920 1.3963 -2.0412
H -2.1452 0.4517 -1.4585
C 0.4240 -0.5808 1.2948
H -0.4695 -1.5225 -1.4232
H -1.9592 2.4408 1.4724
H 1.4402 -2.1860 0.2779
N 3.8885 -0.6516 1.4977
H -0.3749 1.8778 2.0161
H -3.0215 0.0983 0.0429
C 1.4429 -0.4729 -1.7499
C 2.8316 -1.1063 1.3807
H -2.8561 1.7702 -0.5255
C 1.4773 -1.6529 1.2252
C 0.3102 0.3461 -2.2900
C 0.0609 -0.6153 -1.1616
H 1.3244 -2.3852 2.0182
N -1.1069 0.9827 0.2814

Vibrational wavenumbers, cm⁻¹: 38, 63, 76, 113, 171, 194, 226, 241, 270, 325, 332, 356, 368, 404, 483, 542, 578, 638, 719, 806, 821, 832, 886, 917, 931, 970, 975, 1065, 1080, 1090, 1099, 1104, 1127, 1134, 1174, 1187, 1210, 1229, 1251, 1270, 1321, 1353, 1369, 1437, 1446, 1471, 1473, 1475, 1496, 1506, 1512, 1515, 1530, 1683, 2290, 2967, 2975, 3066, 3088, 3093, 3123, 3134, 3144, 3145, 3150, 3156, 3208, 3232, 3245
Zero-point energy: 135.7 kcal/mol
Entropy at 298.15 K (vibrations below 60 cm^-1 counted as 60): 450.1 J/(mol K)
Rotational constants (GHz): 1.566, 0.779, 0.592